Calculated effects of one substituent (gas phase, 298.15 K, from a machine-learned potential, ±0.6 kcal/mol)

**Bond dissociation enthalpy**

substituent: molecule | product | bond dissociation enthalpy (kcal/mol)
vinyl: C=CCNS(=O)(=O)c1cccc(OC)c1 | C=CCNS(=O)(=O)c1[c]ccc(OC)c1 + [H] | 115.2
methylthio: COc1cccc(S(=O)(=O)NCSC)c1 | COc1cc[c]c(S(=O)(=O)NCSC)c1 + [H] | 115.2
methylsulfonyl: COc1cccc(S(=O)(=O)NCS(C)(=O)=O)c1 | COc1cc[c]c(S(=O)(=O)NCS(C)(=O)=O)c1 + [H] | 115.2
hydroxymethyl: COc1cccc(S(=O)(=O)NCCO)c1 | COc1cc[c]c(S(=O)(=O)NCCO)c1 + [H] | 115.3
carbamoyl: COc1cccc(S(=O)(=O)NCC(N)=O)c1 | COc1cc[c]c(S(=O)(=O)NCC(N)=O)c1 + [H] | 115.4

**Oxime formation with NO**

substituent: molecule | product | reaction enthalpy (kcal/mol)
nitro: O=C(Cc1ccccc1)C[N+](=O)[O-] | O=[N+]([O-])CC(Cc1ccccc1)=NO + O | -12.6
chloro: O=C(CCl)Cc1ccccc1 | ON=C(CCl)Cc1ccccc1 + O | -12.4
nitrosooxy: O=NOCC(=O)Cc1ccccc1 | O=NOCC(Cc1ccccc1)=NO + O | -11.2
cyclopropyl: O=C(Cc1ccccc1)CC1CC1 | ON=C(Cc1ccccc1)CC1CC1 + O | -10.9
hydroxymethyl: O=C(CCO)Cc1ccccc1 | OCCC(Cc1ccccc1)=NO + O | -10.3

**Proton affinity**

substituent: molecule | product | proton affinity (kcal/mol)
nitro: O=[N+]([O-])c1cccc(OCF)c1 | O=[N+]([O-])c1cccc([OH+]CF)c1 | 169.3
cyano: N#Cc1cccc(OCF)c1 | N#Cc1cccc([OH+]CF)c1 | 169.7
formyl: O=Cc1cccc(OCF)c1 | O=Cc1cccc([OH+]CF)c1 | 175.2
acetyl: CC(=O)c1cccc(OCF)c1 | CC(=O)c1cccc([OH+]CF)c1 | 177.6
isopropyl: CC(C)c1cccc(OCF)c1 | CC(C)c1cccc([OH+]CF)c1 | 181.9